**Bond strengths (computed, isolated molecules, 298.15 K, from a machine-learned potential, ±1.9 kJ/mol)**

FC(F)C1CCCCC2SCNC21

bond: radicals formed | bond dissociation enthalpy (kJ/mol)
C-H: FC(F)C1CCCC[C]2SCNC21 + [H] | 377
C-H: FC(F)C1CCCCC2SCN[C]21 + [H] | 383
C-H: FC(F)C1CCCCC2S[CH]NC21 + [H] | 386
C-C: F[CH]F + [CH]1CCCCC2SCNC12 | 388
N-H: FC(F)C1CCCCC2SC[N]C21 + [H] | 393
C-H: FC(F)C1CCC[CH]C2SCNC21 + [H] | 404
C-H: FC(F)C1[CH]CCCC2SCNC21 + [H] | 406
C-H: FC(F)[C]1CCCCC2SCNC12 + [H] | 406
C-H: FC(F)C1C[CH]CCC2SCNC21 + [H] | 407
C-H: FC(F)C1CC[CH]CC2SCNC21 + [H] | 409
C-H: F[C](F)C1CCCCC2SCNC21 + [H] | 426
C-F: [F] + F[CH]C1CCCCC2SCNC12 | 507

FC(F)C1CCCN1

C-C: F[CH]F + [CH]1CCCN1 | 370
C-H: FC(F)[C]1CCCN1 + [H] | 379
C-H: FC(F)C1CC[CH]N1 + [H] | 382
N-H: FC(F)C1CCC[N]1 + [H] | 392
C-H: FC(F)C1C[CH]CN1 + [H] | 408
C-H: FC(F)C1[CH]CCN1 + [H] | 409
C-H: F[C](F)C1CCCN1 + [H] | 428
C-F: [F] + F[CH]C1CCCN1 | 512

FC(F)C1CCCSC1

C-H: FC(F)C1[CH]SCCC1 + [H] | 390
C-H: FC(F)C1CC[CH]SC1 + [H] | 392
C-C: F[CH]F + [CH]1CCCSC1 | 392
C-H: FC(F)[C]1CCCSC1 + [H] | 410
C-H: FC(F)C1C[CH]CSC1 + [H] | 412
C-H: FC(F)C1[CH]CCSC1 + [H] | 417
C-H: F[C](F)C1CCCSC1 + [H] | 423
C-F: [F] + F[CH]C1CCCSC1 | 507

FC(F)C1CCNC1

C-H: FC(F)C1[CH]NCC1 + [H] | 380
C-H: FC(F)C1C[CH]NC1 + [H] | 382
N-H: FC(F)C1CC[N]C1 + [H] | 389
C-C: F[CH]F + [CH]1CCNC1 | 395
C-H: FC(F)C1[CH]CNC1 + [H] | 411
C-H: FC(F)[C]1CCNC1 + [H] | 415
C-H: F[C](F)C1CCNC1 + [H] | 427
C-F: [F] + F[CH]C1CCNC1 | 512

FC(F)C1CCON1

N-H: FC(F)C1CCO[N]1 + [H] | 332
C-C: F[CH]F + [CH]1CCON1 | 378
C-H: FC(F)C1C[CH]ON1 + [H] | 397
C-H: FC(F)[C]1CCON1 + [H] | 399
C-H: FC(F)C1[CH]CON1 + [H] | 418
C-H: F[C](F)C1CCON1 + [H] | 429
C-F: [F] + F[CH]C1CCON1 | 506

FC(F)C1CNCS1

C-C: F[CH]F + [CH]1CNCS1 | 365
C-H: FC(F)C1CN[CH]S1 + [H] | 383
C-H: FC(F)[C]1CNCS1 + [H] | 388
C-H: FC(F)C1[CH]NCS1 + [H] | 398
N-H: FC(F)C1C[N]CS1 + [H] | 401
C-H: F[C](F)C1CNCS1 + [H] | 423
C-F: [F] + F[CH]C1CNCS1 | 505

FC(F)C1NCC1Br

C-Br: FC(F)C1[CH]CN1 + [Br] | 299
C-C: F[CH]F + BrC1[CH]NC1 | 366
C-H: FC(F)[C]1NCC1Br + [H] | 386
C-H: FC(F)C1N[CH]C1Br + [H] | 387
N-H: FC(F)C1[N]CC1Br + [H] | 400
C-H: FC(F)C1NC[C]1Br + [H] | 417
C-H: F[C](F)C1NCC1Br + [H] | 426
C-F: [F] + F[CH]C1NCC1Br | 501

FC(F)C1NCCC1COc1nnns1

C-O: [CH2]C1CCNC1C(F)F + [O]c1nnns1 | 309
C-C: F[CH]F + [CH]1NCCC1COc1nnns1 | 364
C-C: FC(F)C1[CH]CCN1 + [CH2]Oc1nnns1 | 373
C-H: FC(F)[C]1NCCC1COc1nnns1 + [H] | 379
C-H: FC(F)C1N[CH]CC1COc1nnns1 + [H] | 387
N-H: FC(F)C1[N]CCC1COc1nnns1 + [H] | 395
C-H: FC(F)C1NCC[C]1COc1nnns1 + [H] | 399
C-H: FC(F)C1NC[CH]C1COc1nnns1 + [H] | 414
C-H: FC(F)C1NCCC1[CH]Oc1nnns1 + [H] | 417
C-H: F[C](F)C1NCCC1COc1nnns1 + [H] | 428
C-O: [O]CC1CCNC1C(F)F + [c]1nnns1 | 448
C-F: [F] + F[CH]C1NCCC1COc1nnns1 | 509